A relaxed molecule, calculated positions (nm). Atoms in the order of the SMILES, hydrogens last

atom x y z
C1 -0.1923 0.2080 -0.0216
N2 -0.1187 0.1657 -0.1396
C3 -0.2054 0.1140 -0.2439
C4 -0.0065 0.0808 -0.1098
C5 -0.0361 -0.0536 -0.0469
O6 -0.1461 -0.0987 -0.0243
C7 0.0861 -0.1395 -0.0120
O8 0.1858 -0.1374 -0.0804
C9 0.0735 -0.2222 0.1134
S10 0.1153 -0.1115 0.2526
C11 0.2926 -0.1085 0.2252
O12 0.0644 0.0224 0.2130
H13 -0.2607 0.2880 -0.0499
H14 -0.1224 0.2471 0.0522
H15 -0.2501 0.1275 0.0247
H16 -0.1456 0.0890 -0.3315
H17 -0.2620 0.0252 -0.2135
H18 -0.2761 0.1917 -0.2724
H19 0.0611 0.1317 -0.0405
H20 0.0515 0.0617 -0.2005
H21 -0.0296 -0.2530 0.1287
H22 0.1416 -0.3069 0.1126
H23 0.3137 -0.0797 0.1224
H24 0.3338 -0.2067 0.2476
H25 0.3320 -0.0346 0.2945

SMILES: CN(C)CC(=O)C(=O)C[S@@](C)=O